**Calculated effects of one substituent (isolated molecules, 298.15 K, machine-learned potential, ±3 kJ/mol)**

Bond dissociation enthalpy

substituent	molecule	product	bond dissociation enthalpy (kJ/mol)
H	O=CCC(=O)c1ccc(Cl)cc1	O=C[CH]C(=O)c1ccc(Cl)cc1 + [H]	377.2
2-oxopropyl	CC(=O)CC(=O)CC(=O)c1ccc(Cl)cc1	CC(=O)CC(=O)[CH]C(=O)c1ccc(Cl)cc1 + [H]	380.5
propargyl	C#CCC(=O)CC(=O)c1ccc(Cl)cc1	C#CCC(=O)[CH]C(=O)c1ccc(Cl)cc1 + [H]	388.7
isopropyl	CC(C)C(=O)CC(=O)c1ccc(Cl)cc1	CC(C)C(=O)[CH]C(=O)c1ccc(Cl)cc1 + [H]	389.1
methylthio	CSC(=O)CC(=O)c1ccc(Cl)cc1	CSC(=O)[CH]C(=O)c1ccc(Cl)cc1 + [H]	394.5
2-furyl	O=C(CC(=O)c1ccco1)c1ccc(Cl)cc1	O=C([CH]C(=O)c1ccco1)c1ccc(Cl)cc1 + [H]	394.8

Deprotonation enthalpy

substituent	molecule	product	deprotonation enthalpy (kJ/mol)
nitro	N#Cc1nc2ccc([N+](=O)[O-])cc2[nH]1	N#Cc1nc2ccc([N+](=O)[O-])cc2[n-]1	1302.1
cyano	N#Cc1ccc2nc(C#N)[nH]c2c1	N#Cc1ccc2nc(C#N)[n-]c2c1	1306.7
methylsulfonyl	CS(=O)(=O)c1ccc2nc(C#N)[nH]c2c1	CS(=O)(=O)c1ccc2nc(C#N)[n-]c2c1	1309.4
formyl	N#Cc1nc2ccc(C=O)cc2[nH]1	N#Cc1nc2ccc(C=O)cc2[n-]1	1318.2
trifluoromethyl	N#Cc1nc2ccc(C(F)(F)F)cc2[nH]1	N#Cc1nc2ccc(C(F)(F)F)cc2[n-]1	1321.3
carboxy	N#Cc1nc2ccc(C(=O)O)cc2[nH]1	N#Cc1nc2ccc(C(=O)O)cc2[n-]1	1326.3
acetyl	CC(=O)c1ccc2nc(C#N)[nH]c2c1	CC(=O)c1ccc2nc(C#N)[n-]c2c1	1327.2
carbamoyl	N#Cc1nc2ccc(C(N)=O)cc2[nH]1	N#Cc1nc2ccc(C(N)=O)cc2[n-]1	1331.3
methoxycarbonyl	COC(=O)c1ccc2nc(C#N)[nH]c2c1	COC(=O)c1ccc2nc(C#N)[n-]c2c1	1332.4
bromo	N#Cc1nc2ccc(Br)cc2[nH]1	N#Cc1nc2ccc(Br)cc2[n-]1	1333.1
chloro	N#Cc1nc2ccc(Cl)cc2[nH]1	N#Cc1nc2ccc(Cl)cc2[n-]1	1335.3
ethynyl	C#Cc1ccc2nc(C#N)[nH]c2c1	C#Cc1ccc2nc(C#N)[n-]c2c1	1338.3
mercapto	N#Cc1nc2ccc(S)cc2[nH]1	N#Cc1nc2ccc(S)cc2[n-]1	1340.5
acetoxy	CC(=O)Oc1ccc2nc(C#N)[nH]c2c1	CC(=O)Oc1ccc2nc(C#N)[n-]c2c1	1340.9
methylthio	CSc1ccc2nc(C#N)[nH]c2c1	CSc1ccc2nc(C#N)[n-]c2c1	1341.6
fluoro	N#Cc1nc2ccc(F)cc2[nH]1	N#Cc1nc2ccc(F)cc2[n-]1	1342.9
hydroxymethyl	N#Cc1nc2ccc(CO)cc2[nH]1	N#Cc1nc2ccc(CO)cc2[n-]1	1344.4
phenyl	N#Cc1nc2ccc(-c3ccccc3)cc2[nH]1	N#Cc1nc2ccc(-c3ccccc3)cc2[n-]1	1347.5
vinyl	C=Cc1ccc2nc(C#N)[nH]c2c1	C=Cc1ccc2nc(C#N)[n-]c2c1	1347.8
aminomethyl	N#Cc1nc2ccc(CN)cc2[nH]1	N#Cc1nc2ccc(CN)cc2[n-]1	1353.1
benzyl	N#Cc1nc2ccc(Cc3ccccc3)cc2[nH]1	N#Cc1nc2ccc(Cc3ccccc3)cc2[n-]1	1354.3
acetamido	CC(=O)Nc1ccc2nc(C#N)[nH]c2c1	CC(=O)Nc1ccc2nc(C#N)[n-]c2c1	1356.2
H	N#Cc1nc2ccccc2[nH]1	N#Cc1nc2ccccc2[n-]1	1357.4
hydroxy	N#Cc1nc2ccc(O)cc2[nH]1	N#Cc1nc2ccc(O)cc2[n-]1	1358.1
tert-butyl	CC(C)(C)c1ccc2nc(C#N)[nH]c2c1	CC(C)(C)c1ccc2nc(C#N)[n-]c2c1	1360.1
isopropyl	CC(C)c1ccc2nc(C#N)[nH]c2c1	CC(C)c1ccc2nc(C#N)[n-]c2c1	1360.1
ethyl	CCc1ccc2nc(C#N)[nH]c2c1	CCc1ccc2nc(C#N)[n-]c2c1	1360.8
methoxy	COc1ccc2nc(C#N)[nH]c2c1	COc1ccc2nc(C#N)[n-]c2c1	1360.9
cyclopropyl	N#Cc1nc2ccc(C3CC3)cc2[nH]1	N#Cc1nc2ccc(C3CC3)cc2[n-]1	1360.9
methyl	Cc1ccc2nc(C#N)[nH]c2c1	Cc1ccc2nc(C#N)[n-]c2c1	1362.0
dimethylamino	CN(C)c1ccc2nc(C#N)[nH]c2c1	CN(C)c1ccc2nc(C#N)[n-]c2c1	1365.3
amino	N#Cc1nc2ccc(N)cc2[nH]1	N#Cc1nc2ccc(N)cc2[n-]1	1369.6

Hydrolysis of the C(=O)-N bond with O

substituent	molecule	product	reaction enthalpy (kJ/mol)
fluoro	O=C(CCc1ccccc1)Nc1cccc(F)c1	Nc1cccc(F)c1 + O=C(O)CCc1ccccc1	12.3
chloro	O=C(CCc1ccccc1)Nc1cccc(Cl)c1	Nc1cccc(Cl)c1 + O=C(O)CCc1ccccc1	13.3
H	O=C(CCc1ccccc1)Nc1ccccc1	Nc1ccccc1 + O=C(O)CCc1ccccc1	13.5
bromo	O=C(CCc1ccccc1)Nc1cccc(Br)c1	Nc1cccc(Br)c1 + O=C(O)CCc1ccccc1	13.9
methyl	Cc1cccc(NC(=O)CCc2ccccc2)c1	Cc1cccc(N)c1 + O=C(O)CCc1ccccc1	14.2
mercapto	O=C(CCc1ccccc1)Nc1cccc(S)c1	Nc1cccc(S)c1 + O=C(O)CCc1ccccc1	14.3
hydroxy	O=C(CCc1ccccc1)Nc1cccc(O)c1	Nc1cccc(O)c1 + O=C(O)CCc1ccccc1	15.4
amino	Nc1cccc(NC(=O)CCc2ccccc2)c1	Nc1cccc(N)c1 + O=C(O)CCc1ccccc1	15.5